**Conformers of COC(=O)[C@H]1CC[C@@H](CN)C[C@H]1Cl, calculated (isolated molecules, atoms numbered as in the SMILES, hydrogens last, machine-learned potential, ±0.004 eV)**

conformer: shape | relative energy (eV)
- 1: C1-O2-C3-O4 -1°; O2-C3-C5-C6 112°; C7-C8-C9-N10 -174°; C8-C9-N10-H25 -74°; C3 on C5 axial; C9 on C8 equatorial; Cl13 on C12 equatorial | 0.000
- 2: C1-O2-C3-O4 -3°; O2-C3-C5-C6 -180°; C7-C8-C9-N10 176°; C8-C9-N10-H25 -84°; C3 on C5 equatorial; C9 on C8 axial; Cl13 on C12 axial | 0.036
- 3: C1-O2-C3-O4 0°; O2-C3-C5-C6 96°; C7-C8-C9-N10 58°; C8-C9-N10-H25 -174°; C3 on C5 axial; C9 on C8 equatorial; Cl13 on C12 equatorial | 0.038
- 4: C1-O2-C3-O4 -3°; O2-C3-C5-C6 -179°; C7-C8-C9-N10 -68°; C8-C9-N10-H25 -71°; C3 on C5 equatorial; C9 on C8 axial; Cl13 on C12 axial | 0.052
- 5: C1-O2-C3-O4 3°; O2-C3-C5-C6 -81°; C7-C8-C9-N10 -62°; C8-C9-N10-H25 62°; C3 on C5 axial; C9 on C8 equatorial; Cl13 on C12 equatorial | 0.076